**Proton affinities (computed, gas phase, 298.15 K, from a machine-learned potential, ±2 kJ/mol)**

**CC#CC=C=COc1ccccc1**

ion formed: atom; proton affinity (kJ/mol)
CC#CC=C=C[OH+]c1ccccc1: O; 787

**N=CCCc1ccccc1**

[NH2+]=CCCc1ccccc1: N; 940

**COc1ccc2c(Br)c[nH]c2c1**

C[OH+]c1ccc2c(Br)c[nH]c2c1: O; 798

**C#CCNc1cccc(NC(C)=O)c1**

C#CC[NH2+]c1cccc(NC(C)=O)c1: N; 926
C#CCNc1cccc(NC(C)=[OH+])c1: O; 919

**CSC(NC(=O)c1ccccc1)S(C)(=O)=O**

CSC(NC(=[OH+])c1ccccc1)S(C)(=O)=O: O; 909
C[SH+]C(NC(=O)c1ccccc1)S(C)(=O)=O: S; 846

**CN(C)C1CN(c2ccccc2)CCO1**

C[NH+](C)C1CN(c2ccccc2)CCO1: N; 969
CN(C)C1C[NH+](c2ccccc2)CCO1: N; 948

**COc1ccc(Cl)nc1**

COc1ccc(Cl)[nH+]c1: N; 915
C[OH+]c1ccc(Cl)nc1: O; 742

**S=C(Nc1ccc(Cl)cc1)NC1CO1**

[SH+]=C(Nc1ccc(Cl)cc1)NC1CO1: S; 924

**CC(C)(C)c1nccc(F)c1C(N)=O**

CC(C)(C)c1[nH+]ccc(F)c1C(N)=O: N; 943
CC(C)(C)c1nccc(F)c1C(N)=[OH+]: O; 873

**O=C(O)C1CNCSC1**

O=C(O)C1C[NH2+]CSC1: N; 934
O=C(O)C1CNC[SH+]C1: S; 856

**CC(C)c1cnc(N)cn1**

CC(C)c1cnc(N)c[nH+]1: N; 933
CC(C)c1c[nH+]c(N)cn1: N; 921
CC(C)c1cnc([NH3+])cn1: N; 857